Calculated positions (Å), relaxed molecules. Atoms in no particular order

atom x y z
H1 -1.067 -1.897 3.154
H2 -0.607 2.181 0.916
H3 -0.742 -0.756 -1.448
H4 -1.697 0.687 -1.770
H5 0.683 2.543 -2.394
C6 -0.372 -1.230 1.254
C7 -0.648 -2.157 2.190
H8 0.046 -1.572 0.315
C9 -0.359 1.182 0.570
C10 0.213 1.116 -0.832
H11 -0.292 0.314 -2.775
H12 -1.018 0.461 2.407
C13 1.636 0.547 -0.819
O14 -0.610 -4.465 2.714
H15 -0.720 2.990 -1.417
H16 2.053 0.573 -1.828
H17 2.280 1.139 -0.169
H18 0.911 3.173 -0.760
H19 0.042 -3.789 0.931
H20 1.664 -0.483 -0.471
C21 -0.684 0.285 -1.757
C22 0.275 2.542 -1.382
C23 -0.602 0.188 1.443
C24 -0.387 -3.571 1.927

Bonds of each atom but hydrogen, with their lengths:
C6: C7 1.346, H8 1.083, C23 1.449
C7: H1 1.083, C6 1.346, C24 1.462
C9: H2 1.086, C10 1.516, C23 1.345
C10: C9 1.516, C13 1.533, C21 1.533, C22 1.530
C13: C10 1.533, H16 1.092, H17 1.090, H20 1.088
O14: C24 1.212
C21: H3 1.087, H4 1.090, C10 1.533, H11 1.091
C22: H5 1.091, C10 1.530, H15 1.092, H18 1.091
C23: C6 1.449, C9 1.345, H12 1.085
C24: C7 1.462, O14 1.212, H19 1.106

Double bonds: C6=C7, C9=C23, O14=C24

SMILES: CC(C)(C)/C=C\C=C\C=O

Atoms in the order of the SMILES: C22, C10, C21, C13, C9, C23, C6, C7, C24, O14

atom x y z
C1 3.051 -2.866 0.662
H2 -0.401 -0.703 -1.988
N3 3.233 -1.610 1.092
H4 3.867 -3.551 0.846
O5 2.490 0.521 1.326
H6 0.131 0.927 1.931
H7 3.380 0.504 1.697
C8 -2.078 1.838 -0.485
C9 -1.703 0.911 -1.454
C10 -0.007 -0.017 0.008
C11 -1.402 1.820 0.734
H12 -0.035 -2.628 -0.661
H13 -2.735 3.754 -1.199
C14 2.263 -0.737 0.889
C15 0.889 -2.340 -0.179
H16 -3.895 2.456 -1.453
C17 -0.685 -0.003 -1.214
H18 -1.680 2.527 1.506
H19 1.784 -4.302 -0.301
H20 -3.666 3.136 0.160
C21 1.044 -1.028 0.249
C22 -0.379 0.915 0.980
C23 -3.156 2.849 -0.758
H24 -2.209 0.904 -2.412
C25 1.898 -3.278 0.023

Bonds of each atom but hydrogen, with their lengths:
C1: N3 1.340, H4 1.081, C25 1.381
N3: C1 1.340, C14 1.321
O5: H7 0.964, C14 1.351
C8: C9 1.392, C11 1.394, C23 1.503
C9: C8 1.392, C17 1.389, H24 1.083
C10: C17 1.398, C21 1.478, C22 1.397
C11: C8 1.394, H18 1.083, C22 1.388
C14: N3 1.321, O5 1.351, C21 1.407
C15: H12 1.081, C21 1.389, C25 1.392
C17: H2 1.082, C9 1.389, C10 1.398
C21: C10 1.478, C14 1.407, C15 1.389
C22: H6 1.079, C10 1.397, C11 1.388
C23: C8 1.503, H13 1.091, H16 1.088, H20 1.089
C25: C1 1.381, C15 1.392, H19 1.080

Aromatic bonds: C1:N3, C1:C25, N3:C14, C8:C9, C8:C11, C9:C17, C10:C17, C10:C22, C11:C22, C14:C21, C15:C21, C15:C25

SMILES: Cc1ccc(-c2cccnc2O)cc1

Atoms in the order of the SMILES: C23, C8, C11, C22, C10, C21, C15, C25, C1, N3, C14, O5, C17, C9

atom x y z
H1 1.739 -1.510 2.918
F2 -2.919 -0.165 -3.986
H3 1.141 1.509 2.674
F4 -0.951 0.050 -4.904
C5 -1.058 -0.831 -2.751
H6 -0.179 -1.356 -0.956
H7 0.082 2.095 0.585
C8 -0.460 0.792 -0.955
O9 1.072 -0.469 4.595
C10 1.159 0.467 2.371
C11 -0.552 -0.530 -1.545
H12 0.142 -0.640 4.430
H13 2.779 -0.240 3.569
H14 -0.843 1.630 -1.522
C15 1.745 -0.501 3.343
H16 -1.583 1.183 -3.403
H17 0.669 -0.941 0.909
H18 -1.080 -1.858 -3.092
C19 0.073 1.063 0.256
C20 0.645 0.107 1.184
C21 -1.619 0.145 -3.720

Bonds of each atom but hydrogen, with their lengths:
F2: C21 1.363
F4: C21 1.363
C5: C11 1.342, H18 1.082, C21 1.485
C8: C11 1.451, H14 1.082, C19 1.351
O9: H12 0.960, C15 1.422
C10: H3 1.085, C15 1.492, C20 1.343
C11: C5 1.342, H6 1.081, C8 1.451
C15: H1 1.095, O9 1.422, C10 1.492, H13 1.090
C19: H7 1.083, C8 1.351, C20 1.450
C20: C10 1.343, H17 1.084, C19 1.450
C21: F2 1.363, F4 1.363, C5 1.485, H16 1.086

Double bonds: C5=C11, C8=C19, C10=C20

SMILES: OC/C=C/C=C\C=C/C(F)F

Atoms in the order of the SMILES: O9, C15, C10, C20, C19, C8, C11, C5, C21, F4, F2

atom x y z
H1 1.190 -0.363 -2.872
O2 2.360 0.126 -0.793
O3 0.512 -0.318 -2.195
C4 -1.457 -0.049 0.045
O5 -0.146 0.385 2.500
F6 -2.057 -0.825 1.045
H7 -1.034 0.048 2.312
H8 -1.911 0.941 0.094
H9 2.553 0.298 0.134
H10 -1.686 -0.509 -0.911
B11 1.030 -0.053 -0.967
C12 0.030 0.046 0.242
N13 0.617 0.272 1.365

Bonds of each atom but hydrogen, with their lengths:
O2: H9 0.962, B11 1.353
O3: H1 0.959, B11 1.359
C4: F6 1.401, H8 1.090, H10 1.085, C12 1.503
O5: H7 0.968, N13 1.372
F6: C4 1.401
B11: O2 1.353, O3 1.359, C12 1.572
C12: C4 1.503, B11 1.572, N13 1.287
N13: O5 1.372, C12 1.287

Double bond: C12=N13

SMILES: O/N=C(\CF)B(O)O

Atoms in the order of the SMILES: O5, N13, C12, C4, F6, B11, O3, O2

atom x y z
C1 1.945 0.717 -0.305
C2 2.795 -1.474 -1.016
C3 2.851 -2.976 -1.048
H4 -3.178 0.452 -1.957
C5 1.954 -0.737 -0.279
C6 -3.914 1.560 -0.271
C7 -3.597 2.101 0.968
H8 -2.073 2.374 2.455
C9 0.056 1.081 1.348
H10 -4.345 2.641 1.531
H11 1.235 -1.242 0.357
H12 3.860 -3.293 -0.773
H13 2.029 -3.458 0.756
H14 0.958 -3.465 -0.465
H15 -0.899 0.211 -1.041
H16 2.667 1.180 -0.970
N17 1.908 -3.705 -0.217
H18 -4.909 1.676 -0.678
H19 2.717 -3.306 -2.082
H20 3.510 -0.963 -1.656
C21 1.129 1.519 0.395
C22 -1.659 0.732 -0.472
H23 0.195 0.035 1.624
C24 -2.314 1.952 1.487
H25 0.133 1.660 2.269
H26 1.216 2.589 0.247
C27 -1.333 1.265 0.777
C28 -2.940 0.873 -0.989

Bonds of each atom but hydrogen, with their lengths:
C1: C5 1.454, H16 1.085, C21 1.341
C2: C3 1.503, C5 1.339, H20 1.087
C3: C2 1.503, H12 1.093, N17 1.453, H19 1.094
C5: C1 1.454, C2 1.339, H11 1.085
C6: C7 1.389, H18 1.081, C28 1.391
C7: C6 1.389, H10 1.081, C24 1.392
C9: C21 1.500, H23 1.091, H25 1.091, C27 1.513
N17: C3 1.453, H13 1.011, H14 1.011
C21: C1 1.341, C9 1.500, H26 1.084
C22: H15 1.083, C27 1.397, C28 1.389
C24: C7 1.392, H8 1.083, C27 1.392
C27: C9 1.513, C22 1.397, C24 1.392
C28: H4 1.082, C6 1.391, C22 1.389

Double bonds: C1=C21, C2=C5
Aromatic bonds: C6:C7, C6:C28, C7:C24, C22:C27, C22:C28, C24:C27

SMILES: NC/C=C/C=C\Cc1ccccc1

Atoms in the order of the SMILES: N17, C3, C2, C5, C1, C21, C9, C27, C22, C28, C6, C7, C24

atom x y z
Cl1 -0.547 -2.419 0.295
O2 -0.586 1.133 -0.997
H3 1.198 0.764 0.879
F4 3.046 -0.906 0.511
C5 -1.685 1.764 -1.611
H6 -2.560 1.108 -1.623
H7 -1.747 0.130 0.379
H8 -1.948 2.691 -1.092
H9 2.236 -2.705 0.116
C10 0.342 0.086 0.913
H11 0.155 -0.170 1.958
H12 1.906 -2.031 1.732
C13 -0.868 0.785 0.340
H14 -1.093 1.685 0.925
H15 0.821 -0.947 -0.911
C16 0.729 -1.164 0.149
H17 -1.398 1.996 -2.632
C18 1.999 -1.800 0.671

Bonds of each atom but hydrogen, with their lengths:
Cl1: C16 1.796
O2: C5 1.408, C13 1.410
F4: C18 1.386
C5: O2 1.408, H6 1.094, H8 1.094, H17 1.086
C10: H3 1.093, H11 1.092, C13 1.510, C16 1.515
C13: O2 1.410, H7 1.097, C10 1.510, H14 1.097
C16: Cl1 1.796, C10 1.515, H15 1.086, C18 1.513
C18: F4 1.386, H9 1.088, H12 1.090, C16 1.513

SMILES: COCC[C@H](Cl)CF

Atoms in the order of the SMILES: C5, O2, C13, C10, C16, Cl1, C18, F4

atom x y z
H1 0.876 -2.097 0.031
H2 -0.978 -0.120 2.605
C3 -1.634 0.179 0.096
N4 3.201 -0.694 1.152
H5 -2.153 0.835 0.780
H6 -2.804 0.774 -1.606
C7 1.067 0.360 2.240
H8 1.316 3.086 -0.348
H9 0.685 1.451 -0.622
C10 -0.285 -1.503 -1.663
S11 0.865 2.093 1.714
C12 -1.319 -0.687 -2.125
H13 2.382 1.688 -0.117
C14 -2.000 0.152 -1.242
H15 0.060 -1.530 2.392
N16 -1.995 -0.745 -4.627
C17 2.272 -0.223 1.655
C18 -1.692 -0.720 -3.511
H19 1.232 0.433 3.316
C20 1.361 2.049 -0.020
C21 -0.168 -0.535 2.005
H22 0.233 -2.154 -2.351
C23 0.070 -1.468 -0.322
C24 -0.594 -0.622 0.569

Bonds of each atom but hydrogen, with their lengths:
C3: H5 1.081, C14 1.387, C24 1.395
N4: C17 1.157
C7: S11 1.822, C17 1.461, H19 1.091, C21 1.543
C10: C12 1.396, H22 1.080, C23 1.388
S11: C7 1.822, C20 1.804
C12: C10 1.396, C14 1.395, C18 1.436
C14: C3 1.387, H6 1.080, C12 1.395
N16: C18 1.157
C17: N4 1.157, C7 1.461
C18: C12 1.436, N16 1.157
C20: H8 1.089, H9 1.085, S11 1.804, H13 1.087
C21: H2 1.090, C7 1.543, H15 1.092, C24 1.500
C23: H1 1.082, C10 1.388, C24 1.397
C24: C3 1.395, C21 1.500, C23 1.397

Triple bonds: N4#C17, N16#C18
Aromatic bonds: C3:C14, C3:C24, C10:C12, C10:C23, C12:C14, C23:C24

SMILES: CS[C@H](C#N)Cc1ccc(C#N)cc1

Atoms in the order of the SMILES: C20, S11, C7, C17, N4, C21, C24, C3, C14, C12, C18, N16, C10, C23

atom x y z
H1 -1.769 -1.114 -0.057
H2 -0.234 1.320 0.980
H3 -2.879 1.275 -2.130
C4 -1.859 1.037 -2.404
H5 -2.439 0.516 0.130
C6 -0.499 0.267 0.975
H7 3.298 -0.968 0.389
C8 0.744 -0.583 0.850
H9 -0.198 -0.269 -1.828
O10 1.790 -0.004 1.441
C11 2.992 -0.783 1.415
C12 -1.018 0.327 -1.445
O13 0.784 -1.646 0.284
O14 -0.859 1.736 -1.659
C15 -1.534 -0.051 -0.085
Br16 -1.232 -0.087 2.750
H17 3.733 -0.188 1.936
H18 2.832 -1.732 1.918
H19 -1.657 0.946 -3.463

Bonds of each atom but hydrogen, with their lengths:
C4: H3 1.083, C12 1.460, O14 1.430, H19 1.082
C6: H2 1.086, C8 1.511, C15 1.515, Br16 1.953
C8: C6 1.511, O10 1.334, O13 1.205
O10: C8 1.334, C11 1.433
C11: H7 1.087, O10 1.433, H17 1.084, H18 1.086
C12: C4 1.460, H9 1.084, O14 1.434, C15 1.503
O13: C8 1.205
O14: C4 1.430, C12 1.434
C15: H1 1.089, H5 1.089, C6 1.515, C12 1.503
Br16: C6 1.953

Double bond: C8=O13

SMILES: COC(=O)[C@H](Br)C[C@H]1CO1

Atoms in the order of the SMILES: C11, O10, C8, O13, C6, Br16, C15, C12, C4, O14